Isomers of C15H14F2N6 (computed, isolated molecules, 298.15 K, machine-learned potential, ±0.04 eV)

isomer	relative enthalpy (eV)
C/C(=C/c1nnn[nH]1)c1ccc2c(C(F)F)cc(NN)cc2c1	0.000
CC(C)(C)C#Cc1ccnnc1/N=N/c1cc(C(F)F)cnn1	3.116